Conformers of O=N[C@H](F)CB(O)O (calculated, gas phase, atoms numbered as in the SMILES, hydrogens last, ±0.004 eV)

| conformer | shape | ΔE (eV) |
| --- | --- | --- |
| 1 | O1-N2-C3-F4 -159°; N2-C3-C5-B6 171°; C3-C5-B6-O7 149°; C5-B6-O7-H12 177°; C5-B6-O8-H13 -1° | 0.000 |
| 2 | O1-N2-C3-F4 -160°; N2-C3-C5-B6 62°; C3-C5-B6-O7 -159°; C5-B6-O7-H12 -177°; C5-B6-O8-H13 -1° | 0.018 |
| 3 | O1-N2-C3-F4 156°; N2-C3-C5-B6 -67°; C3-C5-B6-O7 -44°; C5-B6-O7-H12 -179°; C5-B6-O8-H13 -6° | 0.037 |
| 4 | O1-N2-C3-F4 -3°; N2-C3-C5-B6 72°; C3-C5-B6-O7 -41°; C5-B6-O7-H12 179°; C5-B6-O8-H13 177° | 0.201 |